## Acidities (calculated, gas phase, 298.15 K, from a machine-learned potential, ±2 kJ/mol)

### COc1nc(C(N)=O)c[nH]1

ion formed: atom; deprotonation enthalpy (kJ/mol)
- COc1nc(C(N)=O)c[n-]1: N; 1413
- COc1nc(C([NH-])=O)c[nH]1: N; 1535

### CSCNc1cccc(C(N)=O)c1

- CSC[N-]c1cccc(C(N)=O)c1: N; 1464
- CSCNc1cccc(C([NH-])=O)c1: N; 1484

### S=C(NC1CCC1)NC1CO1

- S=C([N-]C1CO1)NC1CCC1: N; 1421
- S=C([N-]C1CCC1)NC1CO1: N; 1431

### C#Cc1cccc(C=CCC=C)c1

- [C-]#Cc1cccc(C=CCC=C)c1: C; 1547